## Calculated conformers (gas phase, atoms numbered as in the SMILES, hydrogens last, ±0.1 kcal/mol)

### C=C[C@@H]1CN=NN1

| conformer | shape | energy above the lowest (kcal/mol) |
| --- | --- | --- |
| 1 | C1-C2-C3-C4 -129° | 0.00 |
| 2 | C1-C2-C3-C4 -122° | 0.15 |
| 3 | C1-C2-C3-C4 97° | 0.50 |
| 4 | C1-C2-C3-C4 104° | 1.33 |
| 5 | C1-C2-C3-C4 10° | 1.62 |

### CC#C[C@@H]1CN=NN1

| conformer | shape | energy above the lowest (kcal/mol) |
| --- | --- | --- |
| 1 | differs in other angles | 0.00 |
| 2 | differs in other angles | 1.37 |

### C[C@@H]1CN=NN1

| conformer | shape | energy above the lowest (kcal/mol) |
| --- | --- | --- |
| 1 | differs in other angles | 0.00 |
| 2 | differs in other angles | 0.75 |

### COC[C@@H]1CN=NN1

| conformer | shape | energy above the lowest (kcal/mol) |
| --- | --- | --- |
| 1 | C1-O2-C3-C4 -176°; O2-C3-C4-C5 170° | 0.00 |
| 2 | C1-O2-C3-C4 -176°; O2-C3-C4-C5 178° | 1.14 |
| 3 | C1-O2-C3-C4 178°; O2-C3-C4-C5 -70° | 1.29 |
| 4 | C1-O2-C3-C4 79°; O2-C3-C4-C5 166° | 1.37 |
| 5 | C1-O2-C3-C4 180°; O2-C3-C4-C5 53° | 2.04 |

### COc1ccc([C@@H]2CN=NN2)cc1

| conformer | shape | energy above the lowest (kcal/mol) |
| --- | --- | --- |
| 1 | C1-O2-C3-C4 180°; C5-C6-C7-C8 53° | 0.00 |
| 2 | C1-O2-C3-C4 180°; C5-C6-C7-C8 -127° | 0.06 |
| 3 | C1-O2-C3-C4 179°; C5-C6-C7-C8 -135° | 0.12 |
| 4 | C1-O2-C3-C4 0°; C5-C6-C7-C8 -106° | 0.70 |
| 5 | C1-O2-C3-C4 180°; C5-C6-C7-C8 -101° | 0.79 |

### CP(C)[C@@H]1CN=NN1

| conformer | shape | energy above the lowest (kcal/mol) |
| --- | --- | --- |
| 1 | C1-P2-C4-C5 -64° | 0.00 |
| 2 | C1-P2-C4-C5 -178° | 0.38 |
| 3 | C1-P2-C4-C5 47° | 0.95 |